Bonds broken and formed, calculated (isolated molecules, 298.15 K, bond dissociation enthalpies in kcal/mol, ±0.6 kcal/mol)

C=CCC(=O)OCOC(C)=O + chloromethane, CCl → C=C(C)CC(=O)OCOC(C)=O + hydrogen chloride, Cl; broken C-H in C=CCC(=O)OCOC(C)=O 109.8, C-Cl in chloromethane, CCl 83.6; formed C-C in C=C(C)CC(=O)OCOC(C)=O 101.4, H-Cl in hydrogen chloride, Cl 103.0; ΔH 193.4 - 204.4 = -11.0 kcal/mol